**Bond dissociation enthalpies of CC(=NO)c1ccc(C)cc1, calculated (isolated molecules, 298.15 K, some bonds left out, ±2 kJ/mol)**

bond: radicals formed; bond dissociation enthalpy (kJ/mol)
N-O: CC(=[N])c1ccc(C)cc1 + hydroxyl radical, [OH]; 259.7
O-H: CC(=N[O])c1ccc(C)cc1 + hydrogen atom, [H]; 348.2
C-H: [CH2]c1ccc(C(C)=NO)cc1 + hydrogen atom, [H]; 369.7
C-H: [CH2]C(=NO)c1ccc(C)cc1 + hydrogen atom, [H]; 375.4
C-C: CC(=NO)c1cc[c]cc1 + methyl radical, [CH3]; 433.2
C-C: C[C]=NO + Cc1cc[c]cc1; 460.7
C-H: CC(=NO)c1[c]cc(C)cc1 + hydrogen atom, [H]; 466.1
C-H: CC(=NO)c1c[c]c(C)cc1 + hydrogen atom, [H]; 469.9